Relaxed molecules: calculated positions (bohr); atoms in no particular order

atom x y z
F1 2.959 1.827 1.686
F2 0.659 -1.421 2.777
C3 0.638 0.757 1.417
H4 0.311 1.935 -2.398
S5 -2.950 -1.047 -1.893
H6 -2.667 -3.141 -0.510
H7 -0.764 2.015 2.246
H8 1.630 -1.108 -1.997
C9 0.180 0.184 -1.330

Bonds of each atom but hydrogen, with their lengths:
F1: C3 2.570
F2: C3 2.568
C3: F1 2.570, F2 2.568, H7 2.058, C9 2.843
S5: H6 2.525, C9 3.410
C9: C3 2.843, H4 2.055, S5 3.410, H8 2.053

SMILES: FC(F)CS

Atoms in the order of the SMILES: F1, C3, F2, C9, S5

atom x y z
H1 5.171 0.536 -0.450
H2 -6.193 -1.002 5.467
H3 3.317 2.454 -4.304
H4 3.072 1.688 1.957
O5 -2.180 1.402 1.434
O6 -4.894 -1.826 0.819
C7 4.271 0.132 1.355
H8 -4.658 2.011 5.437
H9 0.754 2.032 -6.349
H10 3.376 -2.033 -3.956
H11 -2.875 -0.759 5.979
C12 0.192 -1.637 -1.337
C13 -0.939 0.896 -0.786
H14 -0.840 4.626 -2.316
H15 5.701 -0.263 2.777
C16 1.468 -1.252 -3.922
H17 -1.201 -3.149 -1.332
C18 -3.964 -0.309 2.217
S19 2.407 -2.693 1.104
C20 -0.279 2.669 -2.449
C21 1.432 1.622 -4.450
H22 0.389 -2.257 -5.354
O23 0.959 -2.906 3.498
C24 -4.490 0.019 4.964

Bonds of each atom but hydrogen, with their lengths:
O5: C13 2.593, C18 2.593
O6: C18 2.263
C7: H1 2.057, H4 2.055, H15 2.055, S19 3.394
C12: C13 2.828, C16 2.908, H17 2.056, S19 3.461
C13: O5 2.593, C12 2.828, C20 2.519
C16: H10 2.062, C12 2.908, C21 2.922, H22 2.055
C18: O5 2.593, O6 2.263, C24 2.816
S19: C7 3.394, C12 3.461, O23 2.806
C20: C13 2.519, H14 2.040, C21 2.833
C21: H3 2.066, H9 2.058, C16 2.922, C20 2.833
O23: S19 2.806
C24: H2 2.048, H8 2.054, H11 2.060, C18 2.816

Double bonds: O6=C18, C13=C20, S19=O23

SMILES: CC(=O)OC1=CCC[C@H]1[S@@](C)=O

Atoms in the order of the SMILES: C24, C18, O6, O5, C13, C20, C21, C16, C12, S19, C7, O23

atom x y z
C1 0.133 -1.609 0.513
O2 -4.121 -1.560 -1.112
S3 4.186 5.528 -4.323
H4 0.879 -0.076 1.661
H5 -0.233 4.711 -5.156
C6 1.306 3.987 -4.011
C7 -1.331 -3.093 4.385
H8 5.401 4.056 -2.662
F9 -3.046 -1.247 4.493
O10 -1.528 1.279 -2.697
F11 0.652 -2.301 5.749
N12 1.021 2.116 -2.521
O13 -0.668 -3.682 2.010
C14 -2.049 -0.691 -1.110
F15 -2.261 -5.130 5.468
H16 1.653 -2.283 -0.690

Bonds of each atom but hydrogen, with their lengths:
C1: H4 2.055, O13 2.680, C14 2.870, H16 2.052
O2: C14 2.247
S3: C6 3.281, H8 2.530
C6: S3 3.281, H5 2.050, N12 2.409
C7: F9 2.522, F11 2.534, O13 2.535, F15 2.487
F9: C7 2.522
O10: N12 2.689, C14 2.583
F11: C7 2.534
N12: C6 2.409, O10 2.689
O13: C1 2.680, C7 2.535
C14: C1 2.870, O2 2.247, O10 2.583
F15: C7 2.487

Double bonds: O2=C14, C6=N12

SMILES: O=C(COC(F)(F)F)O/N=C/S

Atoms in the order of the SMILES: O2, C14, C1, O13, C7, F11, F15, F9, O10, N12, C6, S3

atom x y z
H1 2.075 -3.259 -6.450
H2 -1.170 3.807 2.631
O3 -1.649 -0.183 -5.151
C4 -0.212 2.026 -1.498
H5 0.320 -2.348 5.608
C6 -0.612 0.452 0.899
C7 0.122 0.470 -3.896
C8 -1.589 1.199 5.468
H9 2.284 -0.439 -8.255
C10 3.002 -1.436 -6.610
O11 -0.432 -1.826 0.799
O12 -2.015 2.845 6.986
H13 -1.919 -1.776 8.073
O14 2.542 0.031 -4.365
H15 5.035 -1.648 -6.710
O16 -0.242 4.300 -1.498
N17 -1.120 1.921 2.949
H18 -2.897 -2.580 4.940
C19 -1.519 -1.560 6.075

Bonds of each atom but hydrogen, with their lengths:
O3: C7 2.267
C4: C6 2.895, C7 2.878, O16 2.274
C6: C4 2.895, O11 2.287, N17 2.573
C7: O3 2.267, C4 2.878, O14 2.504
C8: O12 2.279, N17 2.662, C19 2.826
C10: H1 2.051, H9 2.053, O14 2.721, H15 2.046
O11: C6 2.287
O12: C8 2.279
O14: C7 2.504, C10 2.721
O16: C4 2.274
N17: H2 1.913, C6 2.573, C8 2.662
C19: H5 2.054, C8 2.826, H13 2.049, H18 2.056

Double bonds: O3=C7, C4=O16, C6=O11, C8=O12

SMILES: COC(=O)C(=O)C(=O)NC(C)=O

Atoms in the order of the SMILES: C10, O14, C7, O3, C4, O16, C6, O11, N17, C8, C19, O12

atom x y z
C1 0.208 -0.702 -0.248
H2 1.366 0.831 3.303
H3 0.565 5.570 4.041
O4 1.920 0.994 -1.394
C5 -0.407 0.532 2.303
H6 -1.597 -0.748 3.391
C7 -2.104 -1.175 -1.899
O8 -4.047 3.082 1.670
H9 4.372 -5.038 1.229
C10 -4.137 -2.710 -0.604
C11 2.758 0.302 -3.849
H12 -1.363 7.034 1.706
H13 4.872 -1.725 1.009
O14 1.309 -3.105 0.080
H15 -5.114 -1.614 0.833
H16 -3.360 -4.433 0.209
H17 3.311 -1.681 -3.912
F18 -5.920 -3.414 -2.403
H19 1.307 0.658 -5.266
C20 -0.213 5.393 2.139
H21 1.375 5.238 0.838
C22 3.538 -3.194 1.564
C23 -1.781 3.031 1.997
H24 -1.485 -2.226 -3.558
H25 3.119 -3.012 3.575
H26 4.392 1.480 -4.248
H27 -2.884 0.628 -2.509

Bonds of each atom but hydrogen, with their lengths:
C1: O4 2.668, C5 2.900, C7 2.880, O14 2.663
O4: C1 2.668, C11 2.685
C5: C1 2.900, H2 2.057, H6 2.059, C23 2.868
C7: C1 2.880, C10 2.858, H24 2.059, H27 2.057
O8: C23 2.290
C10: C7 2.858, H15 2.054, H16 2.058, F18 2.629
C11: O4 2.685, H17 2.060, H19 2.059, H26 2.053
O14: C1 2.663, C22 2.679
F18: C10 2.629
C20: H3 2.063, H12 2.050, H21 2.059, C23 2.839
C22: H9 2.051, H13 2.060, O14 2.679, H25 2.062
C23: C5 2.868, O8 2.290, C20 2.839

Double bond: O8=C23

SMILES: COC(CCF)(CC(C)=O)OC

Atoms in the order of the SMILES: C11, O4, C1, C7, C10, F18, C5, C23, C20, O8, O14, C22

atom x y z
C1 2.698 -1.688 1.357
C2 -1.428 1.122 -0.264
H3 -3.032 2.220 -0.885
C4 -1.803 -0.904 1.361
H5 4.325 -2.755 1.971
O6 -6.377 0.192 2.019
C7 3.056 0.342 -0.289
C8 0.988 1.760 -1.089
H9 1.221 3.347 -2.344
C10 5.894 2.817 -2.691
C11 0.289 -2.288 2.176
C12 -6.492 -1.942 0.517
H13 4.893 2.512 -4.467
H14 7.912 2.858 -3.041
O15 5.482 0.793 -0.991
H16 0.028 -3.857 3.464
C17 -4.352 -1.660 2.237
H18 -8.058 -3.223 0.822
H19 5.300 4.613 -1.869
F20 -6.138 -1.541 -1.982
H21 -4.404 -2.716 3.992

Bonds of each atom but hydrogen, with their lengths:
C1: H5 2.040, C7 2.638, C11 2.614
C2: H3 2.041, C4 2.624, C8 2.631
C4: C2 2.624, C11 2.637, C17 2.799
O6: C12 2.612, C17 2.753
C7: C1 2.638, C8 2.632, O15 2.565
C8: C2 2.631, C7 2.632, H9 2.037
C10: H13 2.061, H14 2.049, O15 2.675, H19 2.063
C11: C1 2.614, C4 2.637, H16 2.047
C12: O6 2.612, C17 2.760, H18 2.046, F20 2.556
O15: C7 2.565, C10 2.675
C17: C4 2.799, O6 2.753, C12 2.760, H21 2.049
F20: C12 2.556

Aromatic bonds: C1:C7, C1:C11, C2:C4, C2:C8, C4:C11, C7:C8

SMILES: COc1ccc([C@H]2O[C@H]2F)cc1

Atoms in the order of the SMILES: C10, O15, C7, C1, C11, C4, C17, O6, C12, F20, C2, C8

atom x y z
C1 4.190 -0.786 -7.729
C2 3.067 0.526 -5.497
H3 -0.530 -2.557 0.457
H4 -5.645 1.563 2.790
H5 -0.311 -2.170 5.390
H6 1.024 2.697 -1.375
H7 3.917 -2.822 -7.604
H8 6.214 -0.416 -7.865
H9 1.728 -2.694 -3.617
C10 0.835 0.653 -1.413
C11 1.900 -0.648 -3.581
C12 -1.426 0.788 2.741
H13 -4.291 -0.898 7.606
H14 3.224 2.571 -5.436
C15 -0.684 -0.143 5.420
H16 0.867 0.815 6.369
H17 -1.119 2.824 2.601
H18 3.341 -0.126 -9.487
C19 -3.414 0.407 6.282
C20 -0.340 -0.510 0.506
H21 -3.595 2.324 7.006
C22 -4.213 0.261 3.481
H23 -4.739 -1.662 2.959

Bonds of each atom but hydrogen, with their lengths:
C1: C2 2.822, H7 2.058, H8 2.062, H18 2.061
C2: C1 2.822, C11 2.532, H14 2.052
C10: H6 2.053, C11 2.744, C20 2.533
C11: C2 2.532, H9 2.054, C10 2.744
C12: C15 2.932, H17 2.064, C20 2.803, C22 2.931
C15: H5 2.061, C12 2.932, H16 2.055, C19 2.915
C19: H13 2.056, C15 2.915, H21 2.057, C22 2.916
C20: H3 2.056, C10 2.533, C12 2.803
C22: H4 2.055, C12 2.931, C19 2.916, H23 2.061

Double bonds: C2=C11, C10=C20

SMILES: C/C=C/C=C/C1CCC1

Atoms in the order of the SMILES: C1, C2, C11, C10, C20, C12, C22, C19, C15

atom x y z
H1 -1.078 -0.496 -6.150
C2 -1.156 -0.502 2.927
O3 -0.591 0.970 7.264
H4 6.849 -0.121 -6.801
H5 -0.493 2.704 -5.529
C6 -1.055 2.317 -0.662
C7 2.736 0.436 -5.751
C8 4.922 0.131 -6.307
C9 -0.364 0.340 -2.250
H10 1.177 1.111 6.884
H11 0.502 -3.616 -2.435
H12 -0.197 -4.354 2.113
C13 -1.453 1.905 1.902
H14 -0.863 -2.810 6.224
C15 -1.610 -0.955 5.701
C16 0.087 0.791 -5.037
H17 -1.978 3.456 3.125
H18 -3.630 -0.962 6.102
H19 -1.282 4.199 -1.432
C20 -0.067 -2.066 -1.227
C21 -0.453 -2.477 1.338

Bonds of each atom but hydrogen, with their lengths:
C2: C13 2.633, C15 2.847, C21 2.631
O3: H10 1.814, C15 2.681
C6: C9 2.628, C13 2.627, H19 2.046
C7: C8 2.276, C16 2.766
C8: H4 2.005, C7 2.276
C9: C6 2.628, C16 2.859, C20 2.631
C13: C2 2.633, C6 2.627, H17 2.044
C15: C2 2.847, O3 2.681, H14 2.067, H18 2.059
C16: H1 2.062, H5 2.059, C7 2.766, C9 2.859
C20: C9 2.631, H11 2.046, C21 2.626
C21: C2 2.631, H12 2.047, C20 2.626

Triple bond: C7#C8
Aromatic bonds: C2:C13, C2:C21, C6:C9, C6:C13, C9:C20, C20:C21

SMILES: C#CCc1ccc(CO)cc1

Atoms in the order of the SMILES: C8, C7, C16, C9, C6, C13, C2, C15, O3, C21, C20